## Effects of one substituent (computed, gas phase, 298.15 K, from a machine-learned potential, ±2 kJ/mol)

### Bond dissociation enthalpy

| substituent | molecule | product | bond dissociation enthalpy (kJ/mol) |
| --- | --- | --- | --- |
| carbamoyl | NC(=O)c1cccc(Cl)c1 | NC(=O)c1[c]c(Cl)ccc1 + [H] | 471 |
| dimethylamino | CN(C)c1cccc(Cl)c1 | CN(C)c1[c]c(Cl)ccc1 + [H] | 473 |
| acetyl | CC(=O)c1cccc(Cl)c1 | CC(=O)c1[c]c(Cl)ccc1 + [H] | 475 |
| isopropyl | CC(C)c1cccc(Cl)c1 | CC(C)c1[c]c(Cl)ccc1 + [H] | 476 |
| aminomethyl | NCc1cccc(Cl)c1 | NCc1[c]c(Cl)ccc1 + [H] | 478 |
| fluoromethyl | FCc1cccc(Cl)c1 | FCc1[c]c(Cl)ccc1 + [H] | 479 |
| methoxy | COc1cccc(Cl)c1 | COc1[c]c(Cl)ccc1 + [H] | 479 |
| hydroxymethyl | OCc1cccc(Cl)c1 | OCc1[c]c(Cl)ccc1 + [H] | 479 |
| H | Clc1ccccc1 | Clc1[c]cccc1 + [H] | 479 |
| mercapto | Sc1cccc(Cl)c1 | Sc1[c]c(Cl)ccc1 + [H] | 479 |
| hydroxy | Oc1cccc(Cl)c1 | Oc1[c]c(Cl)ccc1 + [H] | 482 |
| cyano | N#Cc1cccc(Cl)c1 | N#Cc1[c]c(Cl)ccc1 + [H] | 487 |
| fluoro | Fc1cccc(Cl)c1 | Fc1[c]c(Cl)ccc1 + [H] | 490 |
| nitro | O=[N+]([O-])c1cccc(Cl)c1 | O=[N+]([O-])c1[c]c(Cl)ccc1 + [H] | 491 |

### Proton affinity

| substituent | molecule | product | proton affinity (kJ/mol) |
| --- | --- | --- | --- |
| 4-nitrophenyl | CC(C)CC(=N)OCc1ccc([N+](=O)[O-])cc1 | CC(C)CC(=[NH2+])OCc1ccc([N+](=O)[O-])cc1 | 935 |
| H | COC(=N)CC(C)C | COC(=[NH2+])CC(C)C | 946 |
| methyl | CCOC(=N)CC(C)C | CCOC(=[NH2+])CC(C)C | 956 |
| isopropenyl | C=C(C)COC(=N)CC(C)C | C=C(C)COC(=[NH2+])CC(C)C | 957 |
| propargyl | C#CCCOC(=N)CC(C)C | C#CCCOC(=[NH2+])CC(C)C | 959 |
| vinyl | C=CCOC(=N)CC(C)C | C=CCOC(=[NH2+])CC(C)C | 960 |
| 4-methylphenyl | Cc1ccc(COC(=N)CC(C)C)cc1 | Cc1ccc(COC(=[NH2+])CC(C)C)cc1 | 976 |

| substituent | molecule | product | proton affinity (kJ/mol) |
| --- | --- | --- | --- |
| trifluoromethyl | CSCC(=O)c1cccc(C(F)(F)F)c1 | CSCC(=[OH+])c1cccc(C(F)(F)F)c1 | 835 |
| formyl | CSCC(=O)c1cccc(C=O)c1 | CSCC(=[OH+])c1cccc(C=O)c1 | 846 |
| nitro | CSCC(=O)c1cccc([N+](=O)[O-])c1 | CSCC(=[OH+])c1cccc([N+](=O)[O-])c1 | 848 |
| cyano | CSCC(=O)c1cccc(C#N)c1 | CSCC(=[OH+])c1cccc(C#N)c1 | 848 |
| mercapto | CSCC(=O)c1cccc(S)c1 | CSCC(=[OH+])c1cccc(S)c1 | 856 |
| methylsulfonyl | CSCC(=O)c1cccc(S(C)(=O)=O)c1 | CSCC(=[OH+])c1cccc(S(C)(=O)=O)c1 | 859 |
| H | CSCC(=O)c1ccccc1 | CSCC(=[OH+])c1ccccc1 | 859 |
| hydroxy | CSCC(=O)c1cccc(O)c1 | CSCC(=[OH+])c1cccc(O)c1 | 861 |
| fluoro | CSCC(=O)c1cccc(F)c1 | CSCC(=[OH+])c1cccc(F)c1 | 868 |
| chloro | CSCC(=O)c1cccc(Cl)c1 | CSCC(=[OH+])c1cccc(Cl)c1 | 869 |
| bromo | CSCC(=O)c1cccc(Br)c1 | CSCC(=[OH+])c1cccc(Br)c1 | 870 |
| cyclopropyl | CSCC(=O)c1cccc(C2CC2)c1 | CSCC(=[OH+])c1cccc(C2CC2)c1 | 870 |
| carboxy | CSCC(=O)c1cccc(C(=O)O)c1 | CSCC(=[OH+])c1cccc(C(=O)O)c1 | 870 |
| ethynyl | C#Cc1cccc(C(=O)CSC)c1 | C#Cc1cccc(C(=[OH+])CSC)c1 | 878 |
| acetyl | CSCC(=O)c1cccc(C(C)=O)c1 | CSCC(=[OH+])c1cccc(C(C)=O)c1 | 878 |
| carbamoyl | CSCC(=O)c1cccc(C(N)=O)c1 | CSCC(=[OH+])c1cccc(C(N)=O)c1 | 880 |
| methoxycarbonyl | COC(=O)c1cccc(C(=O)CSC)c1 | COC(=O)c1cccc(C(=[OH+])CSC)c1 | 881 |
| vinyl | C=Cc1cccc(C(=O)CSC)c1 | C=Cc1cccc(C(=[OH+])CSC)c1 | 888 |
| dimethylamino | CSCC(=O)c1cccc(N(C)C)c1 | CSCC(=[OH+])c1cccc(N(C)C)c1 | 888 |
| methylthio | CSCC(=O)c1cccc(SC)c1 | CSCC(=[OH+])c1cccc(SC)c1 | 888 |
| acetoxy | CSCC(=O)c1cccc(OC(C)=O)c1 | CSCC(=[OH+])c1cccc(OC(C)=O)c1 | 888 |
| methoxy | COc1cccc(C(=O)CSC)c1 | COc1cccc(C(=[OH+])CSC)c1 | 891 |
| phenyl | CSCC(=O)c1cccc(-c2ccccc2)c1 | CSCC(=[OH+])c1cccc(-c2ccccc2)c1 | 891 |
| methyl | CSCC(=O)c1cccc(C)c1 | CSCC(=[OH+])c1cccc(C)c1 | 892 |
| ethyl | CCc1cccc(C(=O)CSC)c1 | CCc1cccc(C(=[OH+])CSC)c1 | 893 |
| isopropyl | CSCC(=O)c1cccc(C(C)C)c1 | CSCC(=[OH+])c1cccc(C(C)C)c1 | 894 |
| hydroxymethyl | CSCC(=O)c1cccc(CO)c1 | CSCC(=[OH+])c1cccc(CO)c1 | 898 |
| tert-butyl | CSCC(=O)c1cccc(C(C)(C)C)c1 | CSCC(=[OH+])c1cccc(C(C)(C)C)c1 | 898 |
| amino | CSCC(=O)c1cccc(N)c1 | CSCC(=[OH+])c1cccc(N)c1 | 899 |
| benzyl | CSCC(=O)c1cccc(Cc2ccccc2)c1 | CSCC(=[OH+])c1cccc(Cc2ccccc2)c1 | 901 |
| acetamido | CSCC(=O)c1cccc(NC(C)=O)c1 | CSCC(=[OH+])c1cccc(NC(C)=O)c1 | 901 |
| aminomethyl | CSCC(=O)c1cccc(CN)c1 | CSCC(=[OH+])c1cccc(CN)c1 | 901 |